## Enthalpies of isomers, computed (gas phase, 298.15 K)

### C11H7FO2 (±0.6 kcal/mol)

isomer,relative enthalpy (kcal/mol)
O=C(O)c1ccc2cccc(F)c2c1,0.0
O=C(O)c1cccc2ccc(F)cc12,2.1
O=c1ccoc(-c2ccc(F)cc2)c1,37.6
O=Cc1ccc(-c2ccc(F)cc2)o1,38.2

### C4H8N2O3S (±0.2 kcal/mol)

isomer,relative enthalpy (kcal/mol)
C/N=C(\C[N+](=O)[O-])[S@@](C)=O,0.0
C/N=C(/C[N+](=O)[O-])[S@@](C)=O,0.9

### C8H13F2N (±0.2 kcal/mol)

isomer,relative enthalpy (kcal/mol)
CC(C)(C)/N=C/C=C/C(F)F,0.0
CC(C)(C)/N=C/C=C\C(F)F,2.5
CC(C)(C)/N=C\C=C\C(F)F,5.9
CC(C)(C)/N=C\C=C/C(F)F,8.7

### C15H21NO3S2 (±0.3 kcal/mol)

isomer,relative enthalpy (kcal/mol)
Cc1sc(/C=C/[C@@H]2[C@@H](C)C[C@@H]2S(N)(=O)=O)c(/C=C\O)c1C,0.0
Cc1sc(/C=C/[C@H]2[C@H](C)C[C@@H]2S(N)(=O)=O)c(/C=C/O)c1C,1.2
Cc1sc(/C=C/[C@@H]2[C@H](C)C[C@@H]2S(N)(=O)=O)c(/C=C\O)c1C,3.7
Cc1sc(/C=C/[C@@H]2[C@H](C)C[C@@H]2S(N)(=O)=O)c(/C=C/O)c1C,4.4

### C8H9ClO2 (±0.2 kcal/mol)

isomer,relative enthalpy (kcal/mol)
C=C/C=C(\CCl)C(=O)C(C)=O,0.0
C=C/C=C(/CCl)C(=O)C(C)=O,1.0

### C18H29N3O (±0.9 kcal/mol)

isomer,relative enthalpy (kcal/mol)
CCCC(=O)Nc1ccc(CN[C@@H]2CCCCCNC2)cc1,0.0
Cc1cc(CO)cc(NCN2CC[C@@H]3CCCCN[C@H]3C2)c1,8.6
CCO[C@@H]1CCc2cnncc2C[C@]2(C(C)C)CCCN[C@@H]12,31.3
C[C@@H](c1nncc(CO)c1C(C)(C)C)[C@@H]1CC[C@@H]2CCN[C@@H]21,33.1

### C13H14N2O4 (±0.8 kcal/mol)

isomer,relative enthalpy (kcal/mol)
COC(=O)c1ccc([C@@H](CCO)c2nnco2)cc1,0.0
CN(c1cnco1)c1cccc2c1OCO[C@@H]2CO,20.6
C#C[C@@]1(CO)CCc2noc(C=O)c2[C@H]1NC(C)=O,45.7

### C13H16N2O2 (±0.3 kcal/mol)

isomer,relative enthalpy (kcal/mol)
CC(=O)N[C@@H]1CC[C@@H](c2ccc(N)cc2)C1=O,0.0
CC(=O)N[C@@H]1CC[C@H](c2ccc(N)cc2)C1=O,0.8